A relaxed molecule: calculated positions (Å); atoms in the order of the SMILES, hydrogens last

atom x y z
N1 -2.423 3.501 3.979
C2 -1.769 2.779 3.351
C3 -0.963 1.886 2.569
C4 -0.856 0.543 2.930
C5 -0.079 -0.317 2.167
C6 0.601 0.145 1.039
C7 1.432 -0.785 0.195
C8 0.652 -1.456 -0.943
C9 -0.252 -2.567 -0.459
O10 -0.215 -3.055 0.645
C11 -0.130 -0.496 -1.808
C12 -0.357 -0.829 -3.256
C13 0.590 0.275 -2.875
C14 0.491 1.494 0.696
C15 -0.284 2.364 1.447
H16 -1.380 0.181 3.803
H17 -0.003 -1.360 2.441
H18 1.865 -1.564 0.823
H19 2.252 -0.220 -0.249
H20 1.378 -1.958 -1.598
H21 -0.971 -2.937 -1.212
H22 -0.935 0.025 -1.305
H23 0.071 -1.747 -3.631
H24 -1.302 -0.555 -3.699
H25 0.284 1.292 -3.064
H26 1.649 0.089 -2.991
H27 1.020 1.865 -0.172
H28 -0.364 3.407 1.177

Bonds of each atom but hydrogen, with their lengths:
N1: C2 1.159
C2: N1 1.159, C3 1.435
C3: C2 1.435, C4 1.395, C15 1.396
C4: C3 1.395, C5 1.388, H16 1.081
C5: C4 1.388, C6 1.396, H17 1.081
C6: C5 1.396, C7 1.506, C14 1.396
C7: C6 1.506, C8 1.534, H18 1.090, H19 1.090
C8: C7 1.534, C9 1.512, C11 1.510, H20 1.099
C9: C8 1.512, O10 1.208, H21 1.105
O10: C9 1.208
C11: C8 1.510, C12 1.503, C13 1.500, H22 1.083
C12: C11 1.503, C13 1.504, H23 1.080, H24 1.079
C13: C11 1.500, C12 1.504, H25 1.079, H26 1.081
C14: C6 1.396, C15 1.386, H27 1.082
C15: C3 1.396, C14 1.386, H28 1.080

Double bond: C9=O10
Triple bond: N1#C2
Aromatic bonds: C3:C4, C3:C15, C4:C5, C5:C6, C6:C14, C14:C15

SMILES: N#Cc1ccc(C[C@@H](C=O)C2CC2)cc1